# Calculated reaction energies (gas phase, 298.15 K, machine-learned potential, ±0.6 kcal/mol)

reaction,type,reaction enthalpy (kcal/mol),Gibbs energy of reaction (kcal/mol)
C#CC1CCCC1C + [H][H] (hydrogen) = C=CC1CCCC1C,hydrogenation of the C#C bond to C=C,-40.1,-31.3
C#CC1CCCC1C + ClCl (chlorine) = C#CC1CCC(Cl)C1C + Cl (hydrogen chloride),chlorination of a saturated carbon,-31.6,-30.5
C#CC1CCCC1C#C + ClCl (chlorine) = C#CC1CC(Cl)CC1C#C + Cl (hydrogen chloride),chlorination of a saturated carbon,-31.0,-30.4
C#CC1CCCC1C#C + [H][H] (hydrogen) = C#CC1CCCC1C=C,hydrogenation of the C#C bond to C=C,-41.4,-33.2
C#CC1CCCC1CN + C (methane) = C#CC1CCCC1C + CN (methylamine),exchange of groups with methane,4.4,2.2
C#CC1CCCC1CN + C (methane) = C#C (acetylene) + CC1CCCC1CN,exchange of groups with methane,7.6,7.4
C#CC1CCCC1CO + [H][H] (hydrogen) = C=CC1CCCC1CO,hydrogenation of the C#C bond to C=C,-40.1,-31.9
C#CC1CCCC1CO = C#CC1CCCC1C=O + [H][H] (hydrogen),loss of hydrogen from the alcohol,18.1,8.6